**Conformers (computed, gas phase, atoms numbered as in the SMILES, hydrogens last, ±0.4 kJ/mol)**

CO/C(C#Cc1noc(C#N)n1)=C\[C@H](Br)c1nnc[nH]1:

| conformer | shape | energy above the lowest (kJ/mol) |
| --- | --- | --- |
| 1 | C1-O2-C3-C4 49°; C3-C13-C14-Br15 60°; C13-C14-C16-N17 -126° | 0.00 |
| 2 | C1-O2-C3-C4 1°; C3-C13-C14-Br15 -88°; C13-C14-C16-N17 -11° | 0.04 |
| 3 | C1-O2-C3-C4 17°; C3-C13-C14-Br15 -100°; C13-C14-C16-N17 -102° | 3.00 |

CO[C@H](C#N)c1c(OC(=O)c2nc[nH]n2)cnnc1C#N:

| conformer | shape | energy above the lowest (kJ/mol) |
| --- | --- | --- |
| 1 | C1-O2-C3-C4 -65°; O2-C3-C6-C7 77°; C6-C7-O8-C9 123°; C7-O8-C9-O10 4°; O8-C9-C11-N12 -3° | 0.00 |
| 2 | C1-O2-C3-C4 -167°; O2-C3-C6-C7 54°; C6-C7-O8-C9 -92°; C7-O8-C9-O10 -8°; O8-C9-C11-N12 -178° | 0.28 |
| 3 | C1-O2-C3-C4 -61°; O2-C3-C6-C7 -127°; C6-C7-O8-C9 -135°; C7-O8-C9-O10 -4°; O8-C9-C11-N12 -7° | 7.37 |
| 4 | C1-O2-C3-C4 61°; O2-C3-C6-C7 106°; C6-C7-O8-C9 -109°; C7-O8-C9-O10 2°; O8-C9-C11-N12 -168° | 9.00 |

CO[C@H](C#N)n1cc(C=O)cc1Oc1cnns1:

| conformer | shape | energy above the lowest (kJ/mol) |
| --- | --- | --- |
| 1 | C1-O2-C3-C4 61°; O2-C3-N6-C7 106°; C7-C8-C9-O10 180°; C11-C12-O13-C14 -83°; C12-O13-C14-C15 8° | 0.00 |
| 2 | C1-O2-C3-C4 -172°; O2-C3-N6-C7 68°; C7-C8-C9-O10 180°; C11-C12-O13-C14 51°; C12-O13-C14-C15 -168° | 4.14 |
| 3 | C1-O2-C3-C4 61°; O2-C3-N6-C7 105°; C7-C8-C9-O10 -1°; C11-C12-O13-C14 -83°; C12-O13-C14-C15 7° | 4.25 |
| 4 | C1-O2-C3-C4 62°; O2-C3-N6-C7 95°; C7-C8-C9-O10 -1°; C11-C12-O13-C14 41°; C12-O13-C14-C15 21° | 9.71 |
| 5 | C1-O2-C3-C4 62°; O2-C3-N6-C7 -86°; C7-C8-C9-O10 179°; C11-C12-O13-C14 51°; C12-O13-C14-C15 6° | 10.46 |

CO[C@H](C(=O)[C@@H](C)SC)c1nnn(C=O)n1:

| conformer | shape | energy above the lowest (kJ/mol) |
| --- | --- | --- |
| 1 | C1-O2-C3-C4 -170°; O2-C3-C4-O5 119°; C3-C4-C6-C7 143°; C4-C6-S8-C9 -67°; O2-C3-C10-N11 30° | 0.00 |
| 2 | C1-O2-C3-C4 -164°; O2-C3-C4-O5 180°; C3-C4-C6-C7 155°; C4-C6-S8-C9 -67°; O2-C3-C10-N11 -89° | 0.44 |
| 3 | C1-O2-C3-C4 -74°; O2-C3-C4-O5 -10°; C3-C4-C6-C7 149°; C4-C6-S8-C9 -69°; O2-C3-C10-N11 -82° | 1.26 |
| 4 | C1-O2-C3-C4 54°; O2-C3-C4-O5 -93°; C3-C4-C6-C7 -48°; C4-C6-S8-C9 61°; O2-C3-C10-N11 -176° | 3.96 |
| 5 | C1-O2-C3-C4 74°; O2-C3-C4-O5 -6°; C3-C4-C6-C7 150°; C4-C6-S8-C9 -66°; O2-C3-C10-N11 103° | 4.41 |

CO[C@H](C(=O)Oc1nnsn1)[Si@](C)(CCCO)c1ncsc1C:

| conformer | shape | energy above the lowest (kJ/mol) |
| --- | --- | --- |
| 1 | C1-O2-C3-C4 -79°; O2-C3-C4-O5 -8°; C3-C4-O6-C7 176°; C4-O6-C7-N8 112°; O2-C3-Si12-C13 -179°; hydrogen bond O17-H···N11 2.08 Å | 0.00 |
| 2 | C1-O2-C3-C4 -71°; O2-C3-C4-O5 -10°; C3-C4-O6-C7 171°; C4-O6-C7-N8 104°; O2-C3-Si12-C13 -22° | 5.59 |
| 3 | C1-O2-C3-C4 -71°; O2-C3-C4-O5 -8°; C3-C4-O6-C7 -176°; C4-O6-C7-N8 -122°; O2-C3-Si12-C13 -55° | 11.01 |
| 4 | C1-O2-C3-C4 -71°; O2-C3-C4-O5 162°; C3-C4-O6-C7 -170°; C4-O6-C7-N8 81°; O2-C3-Si12-C13 -35° | 16.06 |
| 5 | C1-O2-C3-C4 -68°; O2-C3-C4-O5 -19°; C3-C4-O6-C7 178°; C4-O6-C7-N8 86°; O2-C3-Si12-C13 66° | 18.33 |

CO[C@H](C(=O)Oc1nnsn1)[Si@@](C)(CCCO)c1ncsc1C:

| conformer | shape | energy above the lowest (kJ/mol) |
| --- | --- | --- |
| 1 | C1-O2-C3-C4 -74°; O2-C3-C4-O5 164°; C3-C4-O6-C7 -171°; C4-O6-C7-N8 81°; O2-C3-Si12-C13 141°; hydrogen bond O17-H···N19 1.94 Å | 0.00 |
| 2 | C1-O2-C3-C4 -70°; O2-C3-C4-O5 156°; C3-C4-O6-C7 -175°; C4-O6-C7-N8 -94°; O2-C3-Si12-C13 55° | 5.52 |
| 3 | C1-O2-C3-C4 -71°; O2-C3-C4-O5 164°; C3-C4-O6-C7 -177°; C4-O6-C7-N8 -98°; O2-C3-Si12-C13 -161° | 6.09 |
| 4 | C1-O2-C3-C4 -72°; O2-C3-C4-O5 1°; C3-C4-O6-C7 -178°; C4-O6-C7-N8 81°; O2-C3-Si12-C13 -147°; hydrogen bond O17-H···O2 1.87 Å | 9.41 |
| 5 | C1-O2-C3-C4 -72°; O2-C3-C4-O5 164°; C3-C4-O6-C7 -175°; C4-O6-C7-N8 -89°; O2-C3-Si12-C13 -158° | 14.40 |